## Reaction energies, calculated (gas phase, 298.15 K, from a machine-learned potential, ±2 kJ/mol)

reaction: type | heat of reaction (kJ/mol) | Gibbs energy of reaction (kJ/mol) | log10 K
CBC(C)C + chlorine (ClCl) ⇌ CBC(C)CCl + hydrogen chloride (Cl): chlorination of a saturated carbon | -126 | -124 | 21.7
CBC(C)C + chlorine (ClCl) ⇌ CC(C)BCCl + hydrogen chloride (Cl): chlorination of a saturated carbon | -109 | -106 | 18.5
CBC1CCC1 + chlorine (ClCl) ⇌ ClCBC1CCC1 + hydrogen chloride (Cl): chlorination of a saturated carbon | -113 | -110 | 19.3
CBC1CCC1 + chlorine (ClCl) ⇌ CBC1CC(Cl)C1 + hydrogen chloride (Cl): chlorination of a saturated carbon | -137 | -135 | 23.6
CBC1CCC1 + hydrogen ([H][H]) ⇌ CBCCCC: opening of the four-membered ring with hydrogen | -150 | -121 | 21.1
CBC1CCC1 + hydrogen ([H][H]) ⇌ CBC(C)CC: opening of the four-membered ring with hydrogen | -146 | -115 | 20.2
CBC1CO1 + chlorine (ClCl) ⇌ CBC1OC1Cl + hydrogen chloride (Cl): chlorination of a saturated carbon | -127 | -126 | 22.1
CBC1CO1 + chlorine (ClCl) ⇌ CBC1(Cl)CO1 + hydrogen chloride (Cl): chlorination of a saturated carbon | -128 | -128 | 22.4
CBC1CO1 + water (O) ⇌ CBC(O)CO: opening of the epoxide with water | -83 | -40 | 7.1